**Computed proton affinities (isolated molecules, 298.15 K, machine-learned potential, ±0.5 kcal/mol)**

CCOc1cccc(N)c1

| ion formed | atom | proton affinity (kcal/mol) |
| --- | --- | --- |
| CCOc1cccc([NH3+])c1 | N | 213.5 |
| CC[OH+]c1cccc(N)c1 | O | 195.3 |

CCOc1cccc(O)c1

| ion formed | atom | proton affinity (kcal/mol) |
| --- | --- | --- |
| CC[OH+]c1cccc(O)c1 | O | 191.9 |
| CCOc1cccc([OH2+])c1 | O | 181.1 |

CCOc1cccc(S)c1

| ion formed | atom | proton affinity (kcal/mol) |
| --- | --- | --- |
| CCOc1cccc([SH2+])c1 | S | 191.3 |
| CC[OH+]c1cccc(S)c1 | O | 190.5 |